Computed geometry of CO[C@@](O)(CC#N)CP(C)C, C7H14NO2P (gas phase, Å, at the energy minimum):

25
CO[C@@](O)(CC#N)CP(C)C
C -1.563 -0.240 -2.362
O -0.631 0.018 -1.322
C -0.781 -0.761 -0.162
O -2.041 -0.579 0.426
C -0.730 -2.265 -0.461
C 0.472 -2.639 -1.200
N 1.427 -2.926 -1.784
C 0.342 -0.319 0.766
P 0.176 1.467 1.222
C 1.325 1.494 2.651
C 1.235 2.261 -0.042
H -1.481 0.590 -3.056
H -2.579 -0.291 -1.974
H -1.318 -1.163 -2.890
H -2.049 0.315 0.793
H -0.760 -2.809 0.481
H -1.611 -2.550 -1.032
H 0.269 -0.898 1.688
H 1.310 -0.519 0.302
H 1.479 2.526 2.963
H 0.889 0.951 3.488
H 2.292 1.053 2.403
H 1.355 3.315 0.205
H 0.754 2.178 -1.013
H 2.219 1.792 -0.089

Rotational constants (GHz): 1.368, 0.605, 0.562